Geometry and vibrations (computed, gas phase, Å, at the energy minimum)

COC(=O)[C@@H]1SC[C@H](C)[C@@H]2[C@@H]1N[C@@H](N)C[C@@H]2/C=N/c1nnn[nH]1, C13H21N7O2S:

44
C13H21N7O2S
C -5.00 1.38 1.62
H -1.50 1.69 -1.30
N 4.90 -2.58 -0.27
H 0.21 -0.05 3.83
H -0.50 -1.01 -0.96
N 5.06 -3.85 -0.67
C 1.18 1.59 -1.69
H -5.17 2.17 0.90
H -5.93 0.90 1.90
C 0.46 -0.26 1.69
C 3.65 -2.20 -0.52
N -1.18 0.80 -1.67
C 1.48 0.76 -0.44
N 3.00 -3.21 -1.06
H -4.50 1.79 2.50
O -4.20 0.34 1.04
H 2.06 1.66 -2.33
O -2.56 1.85 0.78
C -0.14 -1.66 1.62
C -2.97 0.72 0.68
N 3.19 -0.93 -0.18
H -0.45 2.85 -3.27
C -0.88 -0.08 -0.54
C 0.00 1.03 -2.50
C 2.13 -0.54 -0.79
H -2.82 -0.95 -0.60
H 0.92 2.60 -1.37
H 2.19 1.30 0.19
H 1.54 -0.40 1.78
C 0.19 0.53 0.38
H 0.51 1.47 2.97
H 1.68 -1.17 -1.56
H 0.28 0.06 -2.92
N -0.26 1.92 -3.60
H -0.17 1.52 0.66
H -1.09 1.61 -4.10
C -2.19 -0.46 0.15
S -1.94 -1.68 1.49
N 3.91 -4.22 -1.14
H 5.66 -2.07 0.15
H 0.30 -2.24 0.80
C -0.01 0.51 2.91
H -1.08 0.70 2.88
H 0.07 -2.20 2.55

Frequencies (harmonic, cm-1): 22, 27, 30, 50, 70, 80, 93, 104, 111, 153, 161, 177, 184, 206, 215, 223, 234, 263, 279, 298, 304, 322, 342, 360, 363, 393, 416, 435, 481, 504, 513, 585, 592, 601, 606, 638, 706, 720, 730, 755, 764, 799, 821, 840, 861, 876, 899, 902, 917, 946, 950, 998, 1006, 1015, 1022, 1033, 1062, 1070, 1077, 1084, 1088, 1088, 1123, 1127, 1136, 1162, 1181, 1183, 1185, 1210, 1217, 1220, 1224, 1245, 1254, 1258, 1279, 1291, 1302, 1334, 1336, 1348, 1351, 1354, 1365, 1384, 1395, 1400, 1418, 1420, 1421, 1437, 1468, 1480, 1480, 1484, 1497, 1498, 1500, 1505, 1507, 1575, 1665, 1687, 1773, 3016, 3023, 3024, 3031, 3036, 3047, 3056, 3063, 3067, 3083, 3086, 3087, 3098, 3108, 3125, 3150, 3184, 3466, 3493, 3582, 3669
Zero-point energy: 228.2 kcal/mol
Entropy at 298.15 K (vibrations below 60 cm^-1 counted as 60): 647.4 J/(mol K)
Rotational constants (GHz): 0.405, 0.144, 0.122

COC(=O)[C@@H]1SC[C@H](C)[C@@H]2[C@@H]1N[C@@H](N)C[C@H]2/C=N\c1nnn[nH]1, C13H21N7O2S:

44
C13H21N7O2S
H -2.00 1.29 -0.07
C 1.38 -1.46 1.67
C 1.16 -1.33 -2.66
H 3.39 -1.39 1.93
H 3.21 -1.70 -4.26
N -0.72 2.76 2.36
H -2.66 -0.96 -0.55
H -0.51 1.37 -2.73
C 0.02 -1.80 -1.79
H 0.55 -2.02 2.12
H -2.02 2.21 -2.38
H 2.77 -2.89 2.03
N -2.54 1.00 4.78
H 1.14 0.18 3.05
H 0.55 2.61 0.83
H -2.71 3.88 3.78
C -0.09 2.05 1.50
C -1.41 0.79 -0.85
C 0.08 -1.27 -0.36
O 1.92 -0.43 -2.42
C 2.22 -1.64 -4.72
N -1.56 0.97 3.84
N 2.61 -1.92 2.28
S -1.54 -1.35 -2.65
C -0.12 0.24 -0.20
H -0.54 2.65 -1.52
C -2.31 -0.33 -1.37
C -1.10 1.82 -1.93
H 2.14 -2.33 -5.55
N -2.47 2.92 3.93
H -3.19 0.09 -1.86
N -3.10 2.17 4.84
H 0.06 -2.88 -1.76
H 2.07 0.56 1.59
N 1.33 -1.74 0.23
H 2.03 -0.62 -5.04
C -0.07 0.56 1.30
H 0.74 0.72 -0.68
C 1.20 0.02 1.97
H -0.72 -1.78 0.18
H 2.10 -1.25 -0.22
C -1.53 2.18 3.31
O 1.22 -2.06 -3.78
H -0.94 0.11 1.80

Frequencies (harmonic, cm-1): 13, 22, 30, 37, 57, 80, 90, 108, 121, 150, 156, 181, 188, 210, 220, 232, 242, 251, 278, 287, 307, 321, 330, 362, 384, 419, 437, 458, 470, 515, 540, 580, 596, 608, 618, 628, 684, 720, 729, 742, 764, 782, 819, 843, 853, 880, 892, 907, 923, 945, 967, 994, 1001, 1006, 1025, 1031, 1062, 1071, 1080, 1089, 1098, 1111, 1125, 1128, 1140, 1157, 1171, 1184, 1185, 1199, 1211, 1222, 1226, 1241, 1249, 1258, 1284, 1293, 1302, 1313, 1338, 1340, 1354, 1357, 1370, 1383, 1396, 1399, 1410, 1416, 1428, 1430, 1447, 1476, 1480, 1481, 1498, 1498, 1501, 1505, 1507, 1562, 1664, 1702, 1776, 2997, 2999, 3015, 3033, 3036, 3046, 3053, 3067, 3072, 3092, 3096, 3101, 3102, 3107, 3120, 3150, 3185, 3467, 3494, 3583, 3666
Zero-point energy: 228.2 kcal/mol
Entropy at 298.15 K (vibrations below 60 cm^-1 counted as 60): 646.1 J/(mol K)
Rotational constants (GHz): 0.445, 0.139, 0.121

COC(=O)[C@@H]1SC[C@@H](CCCc2cnncn2)C[C@@H]2CCC[C@@H]21, C17H25N3O2S:

48
C17H25N3O2S
H -1.10 1.38 1.62
C 0.14 1.23 -2.40
H -0.98 0.82 -0.62
H 0.13 0.18 -2.72
H 0.57 0.57 4.00
H 2.21 -1.10 0.21
O 1.66 -1.74 2.74
C -0.96 1.97 -3.16
C -0.80 1.82 -4.63
H -0.95 3.03 -2.89
H -0.16 2.37 -0.61
H -2.51 -1.51 3.46
H 0.21 3.71 -4.99
C 1.11 0.73 -0.10
C 0.97 0.97 1.41
H 1.74 -0.84 -1.46
C -0.15 2.79 -5.42
N 0.05 2.63 -6.72
O 0.89 -3.78 2.20
H -0.83 -1.64 3.96
C -0.38 0.69 2.07
C 2.05 -4.32 2.83
H 1.75 0.41 1.93
H 1.11 1.64 -2.69
H -1.56 0.28 5.22
H 1.94 -5.40 2.77
H 2.95 -4.00 2.31
C 1.40 -0.73 -0.43
C -1.57 0.36 4.14
N -1.23 0.71 -5.21
C -1.55 -1.00 3.45
H -1.35 -0.27 -7.03
C -0.04 1.32 -0.90
H -2.46 0.93 3.85
H -1.93 1.56 -2.88
C -1.07 -0.71 2.00
S 0.01 -1.88 -0.34
H -1.10 -2.76 1.46
H 1.17 2.03 1.59
C -0.37 -1.95 1.43
H 2.10 -4.00 3.87
C 0.83 -2.44 2.20
N -0.39 1.51 -7.30
C -0.32 1.02 3.57
C -1.00 0.62 -6.53
H 2.02 1.26 -0.40
H -1.95 -0.60 1.37
H -0.27 2.10 3.74

Frequencies (harmonic, cm-1): 14, 19, 25, 35, 43, 61, 78, 96, 105, 120, 151, 158, 172, 196, 215, 225, 243, 255, 276, 300, 319, 350, 352, 358, 364, 410, 420, 477, 520, 551, 569, 580, 616, 635, 687, 693, 712, 725, 756, 768, 813, 822, 848, 862, 869, 877, 889, 900, 925, 934, 946, 956, 968, 989, 1002, 1016, 1025, 1036, 1044, 1052, 1063, 1072, 1078, 1085, 1106, 1131, 1146, 1163, 1184, 1186, 1187, 1207, 1209, 1220, 1234, 1243, 1254, 1263, 1265, 1267, 1288, 1308, 1312, 1317, 1326, 1336, 1339, 1344, 1346, 1352, 1361, 1363, 1375, 1386, 1392, 1407, 1410, 1420, 1464, 1476, 1479, 1484, 1486, 1489, 1494, 1497, 1499, 1506, 1507, 1513, 1569, 1602, 1780, 2986, 3009, 3014, 3018, 3021, 3032, 3035, 3039, 3043, 3048, 3048, 3060, 3063, 3065, 3079, 3093, 3094, 3096, 3103, 3105, 3107, 3147, 3182, 3186, 3203
Zero-point energy: 257.4 kcal/mol
Entropy at 298.15 K (vibrations below 60 cm^-1 counted as 60): 655.9 J/(mol K)
Rotational constants (GHz): 0.488, 0.099, 0.090

COC(=O)[C@@H]1SC[C@@H](CCCc2cnncn2)C[C@@H]2CCC[C@H]21, C17H25N3O2S:

48
C17H25N3O2S
N -2.04 -0.21 6.92
H 1.53 -0.01 1.51
O 3.36 1.19 -2.05
H -0.33 -1.22 3.15
C 0.95 1.13 -1.97
C -1.96 1.87 5.98
C -1.06 -1.13 1.13
H -1.27 -0.04 -4.32
C 0.10 -2.09 -0.90
O 2.20 3.06 -2.50
C -2.33 -0.41 3.18
H 4.08 3.28 -3.36
H -0.12 -2.74 -3.47
C -0.27 -1.13 -2.03
C -2.18 -0.68 5.70
C 3.46 3.75 -2.60
N -1.92 1.11 7.08
H -1.86 2.93 6.15
C 0.87 -0.28 -4.06
H 1.05 0.70 -4.49
H 3.97 3.72 -1.64
H -1.60 -0.42 0.50
H -2.28 -1.76 5.61
H 1.86 -0.76 -2.20
H -2.94 0.27 2.59
H -1.65 -2.05 1.15
H 2.18 -0.49 -0.04
C -0.75 -1.86 -3.29
S 0.57 1.28 -0.19
C -0.52 -0.83 -4.40
C 0.93 -0.29 -2.51
H -0.68 -2.85 -0.81
H 0.19 1.75 -2.45
H -1.78 -2.20 -3.21
H -0.59 -1.25 -5.40
C -0.96 -0.56 2.54
N -2.10 1.45 4.72
C 1.25 -0.26 0.48
H 1.01 -2.61 -1.19
C 0.29 -1.46 0.48
C 2.31 1.76 -2.18
H -0.47 0.42 2.53
C -2.22 0.14 4.57
H 3.21 4.77 -2.87
H 0.77 -2.22 1.11
H 1.63 -0.95 -4.46
H -2.84 -1.38 3.21
H -1.06 -0.46 -1.71

Frequencies (harmonic, cm-1): 13, 17, 32, 38, 41, 55, 75, 89, 112, 120, 145, 155, 172, 188, 200, 220, 241, 262, 283, 312, 328, 341, 357, 363, 370, 387, 403, 469, 512, 552, 554, 583, 624, 646, 681, 689, 710, 741, 754, 802, 813, 826, 852, 859, 867, 880, 886, 910, 917, 927, 939, 956, 978, 989, 1001, 1009, 1030, 1043, 1043, 1058, 1060, 1069, 1075, 1090, 1106, 1126, 1134, 1142, 1163, 1184, 1187, 1190, 1207, 1215, 1227, 1229, 1249, 1258, 1263, 1266, 1282, 1301, 1306, 1314, 1321, 1326, 1332, 1335, 1344, 1349, 1351, 1355, 1366, 1381, 1388, 1399, 1408, 1410, 1473, 1475, 1478, 1486, 1486, 1490, 1494, 1496, 1497, 1507, 1507, 1514, 1571, 1602, 1785, 2992, 3010, 3015, 3016, 3024, 3026, 3037, 3046, 3047, 3052, 3062, 3067, 3067, 3072, 3081, 3082, 3092, 3094, 3107, 3107, 3113, 3150, 3181, 3184, 3204
Zero-point energy: 257.2 kcal/mol
Entropy at 298.15 K (vibrations below 60 cm^-1 counted as 60): 658.8 J/(mol K)
Rotational constants (GHz): 0.419, 0.101, 0.087